## Tautomers, calculated (isolated molecules, 298.15 K, ±0.3 to 0.7 kcal/mol)

| tautomer A | tautomer B | ΔH (A to B) (kcal/mol) | ΔG (A to B) (kcal/mol) |
| --- | --- | --- | --- |
| C=C(O)Oc1cccnc1-c1ccccc1 | CC(=O)Oc1cccnc1-c1ccccc1 | -25.0 | -25.4 |
| C=C(O)CN=C(O)CC#N | CC(=O)CNC(=O)CC#N | -27.3 | -28.9 |
| CC(=O)CN=C(O)CC#N | CC(=O)CNC(=O)CC#N | -15.1 | -16.4 |
| CC(O)=CNC(O)=CC#N | CC(=O)CNC(=O)CC#N | -22.8 | -24.1 |
| C=C(O)CNC(=O)CC#N | CC(=O)CNC(=O)CC#N | -10.6 | -12.3 |
| C=C(N)C(F)(F)F | CC(=N)C(F)(F)F | -2.9 | -3.2 |